Proton affinities of CCc1cccc(S(=O)(=O)NCOC(C)=O)c1 (computed, gas phase, 298.15 K, ±3 kJ/mol):

ion formed: atom, proton affinity (kJ/mol)
- CCc1cccc(S(=O)(=O)NCOC(C)=[OH+])c1: O, 867
- CCc1cccc(S(=O)(=[OH+])NCOC(C)=O)c1: O, 857